# Conformers (calculated, isolated molecules, atoms numbered as in the SMILES, hydrogens last, from a machine-learned potential, ±0.1 kcal/mol)

## C#CC[C@H]1O[C@@H]1Cl

conformer: shape | ΔE (kcal/mol)
1: C2-C3-C4-O5 -164° | 0.00
2: C2-C3-C4-O5 81° | 0.59

## C#CC[C@H]1O[C@@H]1F

1: C2-C3-C4-O5 -166° | 0.00
2: C2-C3-C4-O5 80° | 0.63

## C#CC[C@H]1O[C@@H]1N(C)C

1: C2-C3-C4-O5 -167°; O5-C6-N7-C8 77° | 0.00
2: C2-C3-C4-O5 81°; O5-C6-N7-C8 -50° | 0.65
3: C2-C3-C4-O5 -165°; O5-C6-N7-C8 -161° | 0.89
4: C2-C3-C4-O5 -162°; O5-C6-N7-C8 79° | 0.91
5: C2-C3-C4-O5 82°; O5-C6-N7-C8 76° | 1.97

## C#CC[C@H]1O[C@H]1OC

1: C2-C3-C4-O5 -170°; O5-C6-O7-C8 -80° | 0.00
2: C2-C3-C4-O5 83°; O5-C6-O7-C8 -79° | 0.47
3: C2-C3-C4-O5 -165°; O5-C6-O7-C8 167° | 1.46

## C#CC[C@H]1O[C@H]1Oc1ccccc1

1: C2-C3-C4-O5 -170°; O5-C6-O7-C8 -84°; C6-O7-C8-C9 -162° | 0.00
2: C2-C3-C4-O5 -167°; O5-C6-O7-C8 -84°; C6-O7-C8-C9 -162° | 0.01
3: C2-C3-C4-O5 85°; O5-C6-O7-C8 -84°; C6-O7-C8-C9 -163° | 0.56

## C#CC[C@H]1O[C@@H]1Oc1ccccc1

1: C2-C3-C4-O5 -166°; O5-C6-O7-C8 85°; C6-O7-C8-C9 163° | 0.00
2: C2-C3-C4-O5 80°; O5-C6-O7-C8 85°; C6-O7-C8-C9 -20° | 0.59
3: C2-C3-C4-O5 -163°; O5-C6-O7-C8 -164°; C6-O7-C8-C9 -168° | 1.24